Bond lengths and angles (computed, gas phase, atoms numbered as in the SMILES, hydrogens last)

**NC(=O)c1cnccc1B(O)O**

bond: length (Å)
N1-C2: 1.352
C2=O3: 1.224
C2-C4: 1.497
C4:C5: 1.396
C5:N6: 1.333
N6:C7: 1.332
C7:C8: 1.390
C8:C9: 1.397
C9-B10: 1.599
B10-O11: 1.366
B10-O12: 1.341
C9:C4: 1.407

angle: value (degrees)
N1-C2-O3: 121.4
N1-C2-C4: 115.5
O3-C2-C4: 123.0
C2-C4-C5: 117.7
C2-C4-C9: 122.8
C5-C4-C9: 119.5
C4-C5-N6: 124.5
C5-N6-C7: 116.3
N6-C7-C8: 123.4
C7-C8-C9: 121.2
C8-C9-B10: 117.6
C8-C9-C4: 115.1
B10-C9-C4: 127.2
C9-B10-O11: 119.0

**NC(=O)c1cncnc1N**

bond: length (Å)
N1-C2: 1.361
C2=O3: 1.226
C2-C4: 1.481
C4:C5: 1.386
C5:N6: 1.334
N6:C7: 1.335
C7:N8: 1.323
N8:C9: 1.345
C9-N10: 1.338
C9:C4: 1.419

angle: value (degrees)
N1-C2-O3: 120.7
N1-C2-C4: 117.0
O3-C2-C4: 122.3
C2-C4-C5: 123.2
C2-C4-C9: 121.1
C5-C4-C9: 115.7
C4-C5-N6: 124.4
C5-N6-C7: 114.3
N6-C7-N8: 128.0
C7-N8-C9: 117.0
N8-C9-N10: 116.8
N8-C9-C4: 120.5
N10-C9-C4: 122.7

**NC(=O)c1cnnc(C(=O)N[C@@]23CCCC[C@H]2CCS3)n1**

bond: length (Å)
N1-C2: 1.344
C2=O3: 1.216
C2-C4: 1.507
C4:C5: 1.398
C5:N6: 1.326
N6:N7: 1.334
N7:C8: 1.329
C8-C9: 1.518
C9=O10: 1.215
C9-N11: 1.348
N11-C12: 1.456
C12-C13: 1.527
C13-C14: 1.530
C14-C15: 1.529
C15-C16: 1.531
C16-C17: 1.522
C17-C18: 1.520
C18-C19: 1.531
C19-S20: 1.835
C8:N21: 1.337
N21:C4: 1.319
C17-C12: 1.532
S20-C12: 1.831

angle: value (degrees)
N1-C2-O3: 125.9
N1-C2-C4: 113.6
O3-C2-C4: 120.5
C2-C4-C5: 120.2
C2-C4-N21: 118.7
C5-C4-N21: 121.1
C4-C5-N6: 121.2
C5-N6-N7: 117.9
N6-N7-C8: 119.2
N7-C8-C9: 117.3
N7-C8-N21: 125.9
C9-C8-N21: 116.8
C8-C9-O10: 120.9
C8-C9-N11: 113.0

**NC(=O)c1cnnc(C(=O)OC/N=N/c2ccc[nH]2)c1/C=N/O**

bond: length (Å)
N1-C2: 1.359
C2=O3: 1.215
C2-C4: 1.501
C4:C5: 1.397
C5:N6: 1.327
N6:N7: 1.331
N7:C8: 1.329
C8-C9: 1.502
C9=O10: 1.201
C9-O11: 1.338
O11-C12: 1.426
C12-N13: 1.464
N13=N14: 1.254
N14-C15: 1.385
C15:C16: 1.384
C16:C17: 1.415
C17:C18: 1.381
C18:N19: 1.360
C8:C20: 1.408
C20-C21: 1.468
C21=N22: 1.278
N22-O23: 1.379
C20:C4: 1.389
N19:C15: 1.367

angle: value (degrees)
N1-C2-O3: 123.0
N1-C2-C4: 114.8
O3-C2-C4: 122.2
C2-C4-C5: 120.3
C2-C4-C20: 122.3
C5-C4-C20: 117.5
C4-C5-N6: 124.4
C5-N6-N7: 118.6
N6-N7-C8: 119.9
N7-C8-C9: 113.2
N7-C8-C20: 124.6
C9-C8-C20: 122.0
C8-C9-O10: 123.0
C8-C9-O11: 111.9

**NC(=O)c1cnnc(NS(=O)(=O)c2nnns2)c1NC=O**

bond: length (Å)
N1-C2: 1.349
C2=O3: 1.224
C2-C4: 1.496
C4:C5: 1.398
C5:N6: 1.323
N6:N7: 1.327
N7:C8: 1.326
C8-N9: 1.392
N9-S10: 1.631
S10=O11: 1.418
S10=O12: 1.418
S10-C13: 1.770
C13:N14: 1.305
N14:N15: 1.357
N15:N16: 1.281
N16:S17: 1.672
C8:C18: 1.414
C18-N19: 1.395
N19-C20: 1.365
C20=O21: 1.214
C18:C4: 1.390
S17:C13: 1.687

angle: value (degrees)
N1-C2-O3: 122.1
N1-C2-C4: 116.1
O3-C2-C4: 121.8
C2-C4-C5: 121.2
C2-C4-C18: 121.1
C5-C4-C18: 117.6
C4-C5-N6: 124.2
C5-N6-N7: 118.4
N6-N7-C8: 121.2
N7-C8-N9: 116.1
N7-C8-C18: 123.2
N9-C8-C18: 120.7
C8-N9-S10: 123.2
N9-S10-O11: 105.1

**NC(=O)c1cnnnc1**

bond: length (Å)
N1-C2: 1.358
C2=O3: 1.214
C2-C4: 1.498
C4:C5: 1.385
C5:N6: 1.333
N6:N7: 1.326
N7:N8: 1.320
N8:C9: 1.337
C9:C4: 1.381

angle: value (degrees)
N1-C2-O3: 123.3
N1-C2-C4: 116.0
O3-C2-C4: 120.6
C2-C4-C5: 119.3
C2-C4-C9: 126.0
C5-C4-C9: 114.7
C4-C5-N6: 122.2
C5-N6-N7: 119.6
N6-N7-N8: 121.5
N7-N8-C9: 119.7
N8-C9-C4: 122.2